Enthalpies of isomers of C7H14N2O3 (calculated, isolated molecules, 298.15 K, machine-learned potential, ±0.02 eV)

| isomer | ΔH relative to the lowest isomer listed (eV) |
| --- | --- |
| CC(C)(C)N[C@H](C(N)=O)C(=O)O | 0.000 |
| CC(=O)CNC(=O)[C@H](N)CCO | 0.956 |
| N[C@H](CCO)C(=O)NC[C@@H]1CO1 | 2.283 |
| CC(C)(C)CC(=O)CN[N+](=O)[O-] | 4.413 |